Conformers (calculated, isolated molecules, atoms numbered as in the SMILES, hydrogens last, ±0.004 eV)

C=C[C@H]1O[C@H]1CC

| conformer | shape | energy above the lowest (eV) |
| --- | --- | --- |
| 1 | C1-C2-C3-O4 3°; O4-C5-C6-C7 161° | 0.000 |
| 2 | C1-C2-C3-O4 4°; O4-C5-C6-C7 -70° | 0.000 |
| 3 | C1-C2-C3-O4 143°; O4-C5-C6-C7 -76° | 0.002 |
| 4 | C1-C2-C3-O4 142°; O4-C5-C6-C7 161° | 0.002 |

C=C[C@H]1O[C@@H]1CC

| conformer | shape | energy above the lowest (eV) |
| --- | --- | --- |
| 1 | C1-C2-C3-O4 -1°; O4-C5-C6-C7 75° | 0.000 |
| 2 | C1-C2-C3-O4 0°; O4-C5-C6-C7 -163° | 0.009 |
| 3 | C1-C2-C3-O4 -1°; O4-C5-C6-C7 -46° | 0.024 |
| 4 | C1-C2-C3-O4 -152°; O4-C5-C6-C7 -161° | 0.123 |

Oc1ccnc(-c2ccccc2)c1

| conformer | shape | energy above the lowest (eV) |
| --- | --- | --- |
| 1 | H14-O1-C2-C3 179°; N5-C6-C7-C8 155° | 0.000 |
| 2 | H14-O1-C2-C3 0°; N5-C6-C7-C8 -153° | 0.002 |

CC/C(=N/O)c1ncnc2cc(C(F)(F)C#N)cc(CCO)c12

| conformer | shape | energy above the lowest (eV) |
| --- | --- | --- |
| 1 | C1-C2-C3-N4 12°; C3-N4-O5-H29 -174°; C2-C3-C6-N7 -81°; C11-C12-C13-F14 -7°; C18-C19-C20-C21 -83° | 0.000 |
| 2 | C1-C2-C3-N4 -81°; C3-N4-O5-H29 -177°; C2-C3-C6-N7 -60°; C11-C12-C13-F14 125°; C18-C19-C20-C21 102° | 0.033 |
| 3 | C1-C2-C3-N4 -72°; C3-N4-O5-H29 -177°; C2-C3-C6-N7 -64°; C11-C12-C13-F14 -7°; C18-C19-C20-C21 101° | 0.038 |

CC/C(=N\O)c1ncnc2cc(C(F)(F)C#N)cc(CCO)c12

| conformer | shape | energy above the lowest (eV) |
| --- | --- | --- |
| 1 | C1-C2-C3-N4 -106°; C3-N4-O5-H29 -177°; C2-C3-C6-N7 62°; C11-C12-C13-F14 5°; C18-C19-C20-C21 77°; hydrogen bond O22-H···N4 1.92 Å | 0.000 |
| 2 | C1-C2-C3-N4 -104°; C3-N4-O5-H29 -170°; C2-C3-C6-N7 53°; C11-C12-C13-F14 -10°; C18-C19-C20-C21 76°; hydrogen bond O22-H···O5 2.29 Å | 0.011 |
| 3 | C1-C2-C3-N4 -76°; C3-N4-O5-H29 -156°; C2-C3-C6-N7 -38°; C11-C12-C13-F14 -6°; C18-C19-C20-C21 -78°; hydrogen bond O5-H···O22 2.12 Å | 0.049 |
| 4 | C1-C2-C3-N4 165°; C3-N4-O5-H29 177°; C2-C3-C6-N7 -76°; C11-C12-C13-F14 -6°; C18-C19-C20-C21 -84° | 0.051 |

CP(C)[C@]1(C)NC[C@H]2[C@H](NOC(C)(C)C)[C@H](NN)[C@H](F)[C@H]2N1

| conformer | shape | energy above the lowest (eV) |
| --- | --- | --- |
| 1 | C1-P2-C4-C5 64°; C8-C9-N10-O11 72°; C9-N10-O11-C12 -147°; N10-O11-C12-C13 -178°; C9-C16-N17-N18 175°; P2 on C4 axial; C5 on C4 equatorial; C9 on C8 axial; C19 on C21 equatorial | 0.000 |
| 2 | C1-P2-C4-C5 64°; C8-C9-N10-O11 168°; C9-N10-O11-C12 -123°; N10-O11-C12-C13 180°; C9-C16-N17-N18 98°; P2 on C4 axial; C5 on C4 equatorial; C9 on C8 axial; C19 on C21 equatorial; hydrogen bond N18-H···O11 2.08 Å | 0.041 |
| 3 | C1-P2-C4-C5 -38°; C8-C9-N10-O11 177°; C9-N10-O11-C12 -120°; N10-O11-C12-C13 -180°; C9-C16-N17-N18 102°; P2 on C4 axial; C5 on C4 equatorial; C9 on C8 axial; C19 on C21 equatorial; hydrogen bond N18-H···O11 2.08 Å | 0.078 |
| 4 | C1-P2-C4-C5 -48°; C8-C9-N10-O11 176°; C9-N10-O11-C12 -126°; N10-O11-C12-C13 -62°; C9-C16-N17-N18 164° | 0.081 |
| 5 | C1-P2-C4-C5 -64°; C8-C9-N10-O11 55°; C9-N10-O11-C12 123°; N10-O11-C12-C13 60°; C9-C16-N17-N18 53° | 0.094 |